**Computed acidities (gas phase, 298.15 K, machine-learned potential, ±0.5 kcal/mol)**

CCc1cc(C(N)=O)ccn1:

ion formed,atom,deprotonation enthalpy (kcal/mol)
CCc1cc(C([NH-])=O)ccn1,N,348.5

CCc1cc(CO)ccn1:

ion formed,atom,deprotonation enthalpy (kcal/mol)
CCc1cc(C[O-])ccn1,O,363.9